Electron affinities of radicals, calculated (isolated molecules, 298.15 K, ±0.5 kcal/mol):

radical	anion	electron affinity (kcal/mol)
CN([CH]C=O)C(=O)CC(=O)O	CN([CH-]C=O)C(=O)CC(=O)O	65.0
CN(CC=O)C(=O)[CH]C(=O)O	CN(CC=O)C(=O)[CH-]C(=O)O	72.2
CN(CC=O)C(=O)CC([O])=O	CN(CC=O)C(=O)CC(=O)[O-]	93.6